## Computed geometry and vibrations (isolated molecules, Å, at the energy minimum)

### C=COC/C=C\OC(F)(F)F, C6H7F3O2

Vibrational wavenumbers, cm⁻¹: 17, 36, 56, 81, 146, 181, 232, 256, 338, 423, 441, 505, 561, 601, 625, 643, 712, 738, 744, 835, 903, 934, 964, 989, 1016, 1040, 1072, 1154, 1213, 1239, 1253, 1277, 1285, 1324, 1352, 1390, 1447, 1458, 1519, 1680, 1746, 3012, 3077, 3184, 3208, 3212, 3234, 3277
Zero-point energy: 81.0 kcal/mol
Entropy at 298.15 K (vibrations below 60 cm^-1 counted as 60): 441.4 J/(mol K)
Rotational constants (GHz): 2.589, 0.418, 0.393

18
C=COC/C=C\OC(F)(F)F
C 1.0825 -1.5130 0.1763
C 0.1418 -3.0691 -1.2549
O 0.5789 1.9448 0.3742
F 0.4364 -4.1078 -0.4705
H -0.7060 0.4166 -0.1681
F -0.9852 -3.3234 -1.8864
H 1.8825 -2.2310 0.2666
H -0.5752 0.7313 1.5702
C -0.0126 0.6799 0.6325
C -1.6182 2.9415 0.3457
H 1.9640 -0.0364 1.3120
F 1.1237 -2.9680 -2.1501
H -2.1797 2.0414 0.5353
C -0.2882 2.9782 0.2534
H 0.2478 3.8956 0.0595
H -2.1630 3.8629 0.2208
O -0.0238 -1.9327 -0.5503
C 1.0942 -0.3109 0.7338

### O=[N+]([O-])c1ccc(C2CC2)[nH]1, C7H8N2O2

Vibrational wavenumbers, cm⁻¹: 29, 83, 129, 138, 200, 244, 343, 414, 480, 553, 565, 606, 620, 695, 759, 795, 806, 820, 837, 886, 900, 937, 994, 1006, 1054, 1060, 1087, 1092, 1130, 1167, 1206, 1226, 1252, 1284, 1384, 1404, 1432, 1473, 1483, 1516, 1539, 1578, 1616, 3151, 3156, 3160, 3241, 3253, 3259, 3283, 3658
Zero-point energy: 92.9 kcal/mol
Entropy at 298.15 K (vibrations below 60 cm^-1 counted as 60): 403.4 J/(mol K)
Rotational constants (GHz): 3.216, 0.607, 0.529

19
O=[N+]([O-])c1ccc(C2CC2)[nH]1
C 0.9176 -1.2834 -1.5378
O 3.6642 -0.6747 -2.1705
O 3.5036 1.1197 -0.9441
H -1.5700 1.7756 0.2796
H 1.3512 1.4346 0.0841
C -0.3440 -1.0743 -0.9375
C -2.4012 -0.0259 1.2383
C 1.6969 -0.2238 -1.1422
H -3.3852 0.4135 1.2726
H -0.5944 -0.1170 2.5158
C -0.2849 0.0975 -0.2010
H -1.2132 -1.7005 -1.0357
N 3.0469 0.0900 -1.4430
H -1.5820 1.4022 2.7345
H -2.3801 -1.0929 1.0796
C -1.3301 0.5600 2.1093
N 0.9737 0.6045 -0.3390
H 1.2329 -2.0871 -2.1774
C -1.3019 0.7820 0.6141

### O=C(/C=C/O)OCc1ccccc1, C10H10O3

Vibrational wavenumbers, cm⁻¹: 23, 37, 72, 104, 151, 174, 233, 259, 308, 380, 411, 420, 464, 514, 519, 613, 629, 710, 738, 750, 770, 838, 845, 863, 932, 949, 992, 1000, 1008, 1010, 1020, 1040, 1051, 1110, 1143, 1169, 1174, 1200, 1245, 1288, 1322, 1337, 1340, 1368, 1395, 1423, 1490, 1497, 1534, 1635, 1655, 1701, 1769, 3088, 3149, 3173, 3183, 3193, 3199, 3202, 3209, 3225, 3810
Zero-point energy: 114.4 kcal/mol
Entropy at 298.15 K (vibrations below 60 cm^-1 counted as 60): 451.9 J/(mol K)
Rotational constants (GHz): 1.792, 0.355, 0.344

23
O=C(/C=C/O)OCc1ccccc1
O -0.9549 0.3288 1.2715
C 2.1708 0.9384 0.6947
C -3.9285 -0.0789 -0.6211
H -3.0075 1.4683 0.5064
C 1.3346 -0.1751 0.6306
C 1.5056 -1.0982 -0.4007
O -5.0484 0.5419 -1.0324
H 4.1042 0.3525 -2.0238
C 3.1651 1.1308 -0.2572
C 2.5001 -0.9070 -1.3534
H 3.8112 1.9951 -0.1966
C -2.9670 0.4519 0.1415
H 0.5340 0.0915 2.6005
H 2.6268 -1.6272 -2.1492
H 0.0257 -1.4151 1.7979
H 0.8485 -1.9547 -0.4556
O -1.6202 -1.5154 0.1535
C 0.2538 -0.3622 1.6537
H 2.0433 1.6546 1.4964
H -5.0573 1.4414 -0.6925
C 3.3303 0.2067 -1.2836
C -1.8061 -0.3705 0.4947
H -3.8640 -1.0972 -0.9755

### O=C(/C=C\O)OCc1ccccc1, C10H10O3

Vibrational wavenumbers, cm⁻¹: 21, 45, 68, 106, 170, 187, 282, 309, 370, 394, 411, 432, 498, 581, 628, 631, 710, 754, 768, 789, 807, 840, 860, 863, 936, 947, 992, 999, 1009, 1012, 1020, 1023, 1051, 1103, 1110, 1174, 1200, 1228, 1246, 1284, 1308, 1340, 1368, 1401, 1426, 1487, 1491, 1502, 1535, 1635, 1656, 1669, 1712, 3092, 3153, 3174, 3184, 3194, 3201, 3203, 3210, 3252, 3429
Zero-point energy: 115.1 kcal/mol
Entropy at 298.15 K (vibrations below 60 cm^-1 counted as 60): 442.5 J/(mol K)
Rotational constants (GHz): 1.767, 0.408, 0.377

23
O=C(/C=C\O)OCc1ccccc1
H -2.8755 1.5815 -3.0772
C -1.6927 -0.2669 -0.4940
C 2.3255 0.4716 2.0202
C -1.0403 0.4681 -3.0971
H -1.9324 -0.5458 0.5223
O 0.1677 -0.4919 2.0904
H 3.0057 1.6589 3.6462
C -2.5402 0.5664 -1.2159
C -2.2151 0.9352 -2.5166
H 0.7178 -0.7330 -2.8261
H 0.4884 0.4308 3.5450
H 0.9325 -2.3162 -0.9562
C 1.2280 -0.3194 1.4991
O 1.1437 0.9876 4.0191
H -0.7859 0.7495 -4.1090
C -0.1956 -0.3663 -2.3755
O 1.4886 -0.8554 0.3033
C 0.4186 -1.6222 -0.2972
H 3.2261 0.5840 1.4418
H -3.4523 0.9281 -0.7629
C 2.2071 1.0621 3.2280
C -0.5144 -0.7388 -1.0702
H -0.1050 -2.1681 0.4828